## Electron affinities of radicals, calculated (gas phase, 298.15 K, from a machine-learned potential, ±0.5 kcal/mol)

| radical | anion | electron affinity (kcal/mol) |
| --- | --- | --- |
| [CH2]C(=O)N1CC(CN)CC1=O | [CH2-]C(=O)N1CC(CN)CC1=O | 46.7 |
| CC(=O)N1CC(C[NH])CC1=O | CC(=O)N1CC(C[NH-])CC1=O | 32.5 |
| CC(=O)N1CC(CN)[CH]C1=O | CC(=O)N1CC(CN)[CH-]C1=O | 52.0 |
| C=CC(=O)OC[CH]C(=O)O | C=CC(=O)OC[CH-]C(=O)O | 53.4 |
| C=CC(=O)OCCC([O])=O | C=CC(=O)OCCC(=O)[O-] | 83.4 |
| [CH2]C(=O)CC(=O)C1CO1 | [CH2-]C(=O)CC(=O)C1CO1 | 53.7 |
| CC(=O)[CH]C(=O)C1CO1 | CC(=O)[CH-]C(=O)C1CO1 | 69.3 |
| CC(=O)CC(=O)[C]1CO1 | CC(=O)CC(=O)[C-]1CO1 | 43.6 |
| CC(C)(C)c1cccc([N]C(=O)CC(=O)O)c1 | CC(C)(C)c1cccc([N-]C(=O)CC(=O)O)c1 | 80.6 |
| CC(C)(C)c1cccc(NC(=O)[CH]C(=O)O)c1 | CC(C)(C)c1cccc(NC(=O)[CH-]C(=O)O)c1 | 72.0 |
| CC(C)(C)c1cccc(NC(=O)CC([O])=O)c1 | CC(C)(C)c1cccc(NC(=O)CC(=O)[O-])c1 | 100.3 |
| C=CC[CH]C(=O)C=CS(C)=O | C=CC[CH-]C(=O)C=CS(C)=O | 58.9 |
| [CH2]S(=O)C=CC(=O)CCC=C | C=CCCC(=O)C=CS([CH2-])=O | 50.4 |